Computed geometry and vibrations (gas phase, Å, at the energy minimum)

CS(=O)(=O)c1ccc(/C=N/O)cn1, C7H8N2O3S:

Frequencies (harmonic, cm-1): 36, 51, 102, 105, 162, 186, 200, 247, 259, 309, 352, 393, 425, 429, 438, 460, 506, 552, 561, 640, 729, 761, 792, 873, 887, 940, 968, 976, 981, 1006, 1013, 1044, 1129, 1156, 1201, 1242, 1285, 1295, 1318, 1348, 1377, 1396, 1454, 1456, 1466, 1510, 1603, 1634, 1679, 3066, 3129, 3171, 3171, 3189, 3209, 3225, 3837
Zero-point energy: 4.149 eV
Entropy at 298.15 K (vibrations below 60 cm^-1 counted as 60): 462.8 J/(mol K)
Rotational constants (GHz): 2.476, 0.299, 0.283

21
CS(=O)(=O)c1ccc(/C=N/O)cn1 C7H8N2O3S
C 0.0345 3.5801 -0.9164
S 1.0725 2.2903 -1.5177
O 0.7805 2.0577 -2.9024
O 2.4147 2.5625 -1.1033
C 0.4966 0.8583 -0.6218
C 0.3247 -0.3414 -1.3026
C -0.0473 -1.4504 -0.5620
C -0.2445 -1.3079 0.8132
C -0.6395 -2.4188 1.6766
N -0.8170 -3.5822 1.1809
O -1.1853 -4.4866 2.1711
C -0.0594 -0.0450 1.3778
N 0.3109 1.0293 0.6815
H -0.9914 3.3745 -1.2072
H 0.3970 4.4872 -1.3947
H 0.1435 3.6353 0.1618
H 0.4782 -0.3813 -2.3703
H -0.1915 -2.4141 -1.0280
H -0.7774 -2.2433 2.7404
H -1.2853 -5.3075 1.6835
H -0.2145 0.1033 2.4395

CS(=O)(=O)c1ccc(/C=N\O)cn1, C7H8N2O3S:

Frequencies (harmonic, cm-1): 27, 49, 77, 127, 177, 200, 206, 276, 294, 306, 338, 386, 407, 451, 484, 510, 524, 594, 607, 647, 754, 772, 802, 863, 871, 911, 956, 961, 976, 981, 1012, 1044, 1131, 1162, 1192, 1226, 1295, 1325, 1349, 1362, 1377, 1382, 1426, 1454, 1466, 1501, 1604, 1627, 1691, 3065, 3166, 3170, 3174, 3188, 3222, 3268, 3837
Zero-point energy: 4.169 eV
Entropy at 298.15 K (vibrations below 60 cm^-1 counted as 60): 458.6 J/(mol K)
Rotational constants (GHz): 2.144, 0.336, 0.310

21
CS(=O)(=O)c1ccc(/C=N\O)cn1 C7H8N2O3S
C -3.3895 -1.2530 0.1203
S -2.7410 0.1523 -0.7207
O -3.3481 1.3264 -0.1732
O -2.7809 -0.0877 -2.1340
C -1.0209 0.1446 -0.2453
C -0.0488 0.3482 -1.2109
C 1.2766 0.4089 -0.8002
C 1.5687 0.2467 0.5579
C 2.8945 0.2746 1.1802
N 4.0656 0.4647 0.6968
O 4.0653 0.6813 -0.6790
C 0.4916 0.0255 1.4296
N -0.7812 -0.0218 1.0530
H -4.4517 -1.2637 -0.1142
H -3.2251 -1.1256 1.1852
H -2.9034 -2.1474 -0.2580
H -0.3330 0.4510 -2.2471
H 2.0637 0.5706 -1.5151
H 2.9204 0.1100 2.2505
H 4.9982 0.8128 -0.8630
H 0.6791 -0.1184 2.4870

CS(=O)(=O)c1ccc(/C=N\O)nc1, C7H8N2O3S:

Frequencies (harmonic, cm-1): 33, 63, 97, 123, 172, 205, 226, 269, 314, 320, 378, 399, 431, 443, 518, 531, 589, 612, 653, 759, 776, 803, 825, 848, 893, 900, 968, 976, 978, 1000, 1008, 1044, 1134, 1153, 1195, 1238, 1277, 1318, 1354, 1375, 1388, 1397, 1460, 1461, 1510, 1555, 1603, 1632, 1641, 3060, 3166, 3177, 3186, 3198, 3202, 3215, 3363
Zero-point energy: 4.179 eV
Entropy at 298.15 K (vibrations below 60 cm^-1 counted as 60): 451.6 J/(mol K)
Rotational constants (GHz): 2.007, 0.351, 0.321

21
CS(=O)(=O)c1ccc(/C=N\O)nc1 C7H8N2O3S
C 2.2649 -2.2534 -0.9439
S 1.4688 -1.0258 -1.9320
O 0.5749 -1.6938 -2.8277
O 2.4750 -0.1301 -2.4165
C 0.4880 -0.1305 -0.7691
C 0.9848 1.0245 -0.1728
C 0.1757 1.6918 0.7266
C -1.1000 1.1845 1.0039
C -1.9511 1.8763 1.9699
N -3.1368 1.5784 2.3826
O -3.7406 0.4716 1.8728
N -1.5751 0.0760 0.4066
C -0.7958 -0.5627 -0.4650
H 1.5112 -2.8899 -0.4892
H 2.8832 -2.8273 -1.6311
H 2.8806 -1.7646 -0.1944
H 1.9707 1.3836 -0.4320
H 0.5102 2.5956 1.2143
H -1.5475 2.7696 2.4275
H -3.1313 0.0628 1.2184
H -1.2100 -1.4369 -0.9488

CS(=O)(=O)c1ccc(CC(F)(F)F)cn1, C8H8F3NO2S:

Frequencies (harmonic, cm-1): 23, 44, 49, 59, 109, 153, 195, 219, 245, 274, 318, 340, 357, 386, 402, 428, 496, 523, 541, 542, 555, 638, 656, 709, 769, 784, 840, 865, 882, 933, 957, 976, 981, 1002, 1046, 1111, 1136, 1155, 1189, 1202, 1247, 1274, 1296, 1314, 1322, 1349, 1379, 1396, 1426, 1455, 1466, 1482, 1503, 1616, 1638, 3065, 3081, 3137, 3171, 3172, 3187, 3192, 3225
Zero-point energy: 4.370 eV
Entropy at 298.15 K (vibrations below 60 cm^-1 counted as 60): 497.0 J/(mol K)
Rotational constants (GHz): 1.602, 0.225, 0.220

23
CS(=O)(=O)c1ccc(CC(F)(F)F)cn1 C8H8F3NO2S
C -3.3307 -1.2960 -1.2196
S -2.0577 -0.7239 -2.2942
O -2.5437 0.4214 -3.0004
O -1.5154 -1.8386 -3.0149
C -0.7910 -0.1808 -1.1601
C 0.5231 -0.5630 -1.3808
C 1.4859 -0.0564 -0.5179
C 1.0948 0.7825 0.5199
C 2.0873 1.3432 1.4969
C 2.3787 0.3902 2.6313
F 3.2527 0.9252 3.4887
F 1.2742 0.0874 3.3204
F 2.9020 -0.7597 2.1913
C -0.2628 1.0768 0.6482
N -1.2003 0.6140 -0.1765
H -4.1447 -1.5999 -1.8738
H -3.6326 -0.4764 -0.5754
H -2.9595 -2.1417 -0.6483
H 0.7631 -1.2287 -2.1957
H 2.5279 -0.3165 -0.6455
H 1.7178 2.2641 1.9444
H 3.0377 1.5586 1.0116
H -0.6068 1.7182 1.4505

CS(=O)(=O)c1ccc(C[C@@H]2CC[C@@H]3C[C@@H](C(F)F)CC[C@H]32)nn1, C16H22F2N2O2S:

Frequencies (harmonic, cm-1): 15, 22, 26, 53, 55, 62, 75, 106, 115, 129, 173, 192, 205, 217, 244, 275, 300, 312, 319, 339, 349, 366, 394, 405, 425, 436, 468, 495, 508, 522, 523, 535, 557, 594, 624, 651, 667, 686, 769, 777, 804, 822, 827, 870, 875, 880, 893, 916, 949, 963, 977, 981, 988, 994, 1009, 1011, 1053, 1066, 1082, 1087, 1097, 1098, 1108, 1126, 1136, 1141, 1148, 1161, 1173, 1185, 1201, 1215, 1225, 1230, 1246, 1253, 1268, 1286, 1302, 1312, 1325, 1327, 1336, 1343, 1351, 1352, 1361, 1374, 1378, 1381, 1388, 1394, 1396, 1415, 1423, 1451, 1453, 1458, 1464, 1486, 1491, 1493, 1497, 1505, 1515, 1591, 1615, 2981, 2992, 3010, 3017, 3030, 3040, 3042, 3047, 3054, 3055, 3067, 3082, 3088, 3090, 3099, 3100, 3103, 3109, 3172, 3192, 3197, 3220
Zero-point energy: 10.123 eV
Entropy at 298.15 K (vibrations below 60 cm^-1 counted as 60): 639.3 J/(mol K)
Rotational constants (GHz): 0.465, 0.104, 0.096

45
CS(=O)(=O)c1ccc(C[C@@H]2CC[C@@H]3C[C@@H](C(F)F)CC[C@H]32)nn1 C16H22F2N2O2S
C -3.2414 -4.0585 -2.6151
S -1.7001 -4.5088 -1.8966
O -1.9056 -4.7822 -0.5074
O -1.0518 -5.4790 -2.7302
C -0.7281 -3.0194 -2.0210
C 0.6406 -3.1172 -2.2571
C 1.3321 -1.9287 -2.2576
C 0.6151 -0.7434 -2.0480
C 1.2821 0.5971 -2.0073
C 1.6195 1.0776 -0.5893
C 2.6597 0.2228 0.1678
C 2.3106 0.3626 1.6728
C 1.1713 1.3824 1.7155
C 0.2059 1.3048 2.8848
C -0.9660 2.2807 2.6996
C -0.5302 3.7095 2.9247
F 0.0082 3.8489 4.1689
F -1.6096 4.5397 2.8742
C -1.6297 2.1209 1.3244
C -0.6401 2.1695 0.1561
C 0.4546 1.1487 0.3910
N -0.7104 -0.7349 -1.8657
N -1.3821 -1.8841 -1.8397
H -3.6530 -3.2225 -2.0596
H -3.8661 -4.9438 -2.5188
H -3.0865 -3.8064 -3.6598
H 1.1009 -4.0777 -2.4350
H 2.3981 -1.8942 -2.4325
H 2.1982 0.5611 -2.5999
H 0.6116 1.3184 -2.4749
H 2.0168 2.0927 -0.6961
H 2.5871 -0.8228 -0.1353
H 3.6753 0.5480 -0.0545
H 1.9566 -0.5909 2.0693
H 3.1659 0.6653 2.2747
H 1.6108 2.3875 1.6768
H -0.1998 0.2904 2.9350
H 0.7066 1.4985 3.8338
H -1.7126 2.0905 3.4746
H 0.2008 4.0859 2.2104
H -2.4067 2.8752 1.2044
H -2.1278 1.1487 1.3067
H -1.1702 1.9635 -0.7747
H -0.1966 3.1668 0.0632
H -0.0140 0.1568 0.4474

CS(=O)(=O)c1ccc(C[C@@H]2CC[C@H]3C[C@@H](C(F)F)CC[C@@H]23)nn1, C16H22F2N2O2S:

Frequencies (harmonic, cm-1): 15, 18, 28, 34, 56, 69, 78, 102, 134, 164, 169, 186, 197, 209, 221, 264, 284, 303, 312, 330, 334, 362, 389, 395, 399, 424, 462, 499, 507, 534, 546, 561, 584, 632, 646, 681, 693, 730, 772, 786, 802, 808, 837, 849, 869, 877, 907, 928, 932, 952, 964, 976, 981, 993, 1009, 1016, 1048, 1055, 1066, 1070, 1086, 1091, 1100, 1116, 1122, 1148, 1162, 1167, 1178, 1183, 1200, 1205, 1206, 1231, 1254, 1257, 1274, 1285, 1301, 1315, 1328, 1333, 1340, 1343, 1351, 1358, 1363, 1369, 1377, 1381, 1388, 1392, 1402, 1406, 1426, 1428, 1452, 1456, 1464, 1484, 1492, 1495, 1497, 1511, 1516, 1590, 1618, 3003, 3018, 3023, 3026, 3027, 3034, 3037, 3046, 3049, 3060, 3064, 3067, 3072, 3086, 3089, 3100, 3102, 3109, 3171, 3190, 3193, 3221
Zero-point energy: 10.122 eV
Entropy at 298.15 K (vibrations below 60 cm^-1 counted as 60): 638.8 J/(mol K)
Rotational constants (GHz): 0.506, 0.088, 0.083

45
CS(=O)(=O)c1ccc(C[C@@H]2CC[C@H]3C[C@@H](C(F)F)CC[C@@H]23)nn1 C16H22F2N2O2S
C -5.2975 3.3662 -2.7620
S -3.6289 3.8834 -2.5536
O -3.6042 5.1342 -1.8521
O -2.9491 3.7530 -3.8055
C -2.9547 2.6734 -1.4306
C -2.0096 3.0737 -0.4864
C -1.4872 2.0714 0.2923
C -1.9549 0.7639 0.0922
C -1.3981 -0.3849 0.8746
C -0.0078 -0.7857 0.3760
C -0.0081 -1.3363 -1.0719
C 0.7091 -2.6990 -1.0056
C 1.5497 -2.6341 0.2688
C 2.8504 -1.8628 0.0527
C 3.5294 -1.5303 1.3782
C 4.8551 -0.8544 1.1385
F 5.4972 -0.6242 2.3171
F 4.6785 0.3609 0.5461
C 2.6081 -0.6863 2.2540
C 1.2988 -1.4247 2.5173
C 0.6161 -1.8984 1.2379
N -2.8845 0.4672 -0.8181
N -3.3802 1.4343 -1.5932
H -5.7302 4.0865 -3.4529
H -5.8030 3.4014 -1.8017
H -5.3028 2.3652 -3.1799
H -1.7336 4.1133 -0.3906
H -0.7436 2.2721 1.0513
H -1.3425 -0.1077 1.9304
H -2.0805 -1.2295 0.7787
H 0.6327 0.0998 0.4241
H 0.5133 -0.6531 -1.7415
H -1.0228 -1.4362 -1.4563
H 1.3063 -2.9013 -1.8949
H -0.0237 -3.5022 -0.9140
H 1.7932 -3.6302 0.6477
H 3.5165 -2.4503 -0.5846
H 2.6480 -0.9298 -0.4802
H 3.7614 -2.4642 1.9024
H 5.5255 -1.4336 0.5030
H 2.4191 0.2635 1.7490
H 3.0987 -0.4510 3.1980
H 0.6214 -0.7879 3.0917
H 1.5082 -2.2943 3.1463
H -0.1891 -2.5911 1.5074